**Reaction energies (computed, gas phase, 298.15 K, ±2 kJ/mol)**

reaction: type, reaction enthalpy (kJ/mol), Gibbs energy of reaction (kJ/mol), log10 K
- C=CCC(C)Br + chlorine (ClCl) -> C=CC(Cl)C(C)Br + hydrogen chloride (Cl): chlorination of a saturated carbon, -121.0, -118.1, 20.7
- C=CCC(C)Br + hydrogen chloride (Cl) -> CC(Br)CCCCl: addition of hydrogen chloride to the C=C bond, -65.8, -19.2, 3.4
- C=CCC(C)Br -> C=CCC=C + hydrogen bromide (Br): loss of hydrogen bromide, 82.9, 39.3, -6.9
- C=CCC(C)Br + hydrogen bromide (Br) -> CC(Br)CCCBr: addition of hydrogen bromide to the C=C bond, -75.2, -28.0, 4.9
- C=CCCC(F)Br + hydrogen chloride (Cl) -> C=CCCC(F)Cl + hydrogen bromide (Br): exchange of bromine for chlorine, 3.1, 2.7, -0.5
- C=CCCC(F)Br + chlorine (ClCl) -> C=CCC(Cl)C(F)Br + hydrogen chloride (Cl): chlorination of a saturated carbon, -115.9, -112.7, 19.7
- C=CCCC(F)Br + chlorine (ClCl) -> C=CC(Cl)CC(F)Br + hydrogen chloride (Cl): chlorination of a saturated carbon, -123.5, -121.8, 21.3
- C=CCCC(F)Br + ammonia (N) -> C=CCCC(N)F + hydrogen bromide (Br): exchange of bromine for amino, -19.5, -17.6, 3.1
- C=CCCCBr + hydrogen ([H][H]) -> CCCCCBr: hydrogenation of the C=C bond, -123.8, -89.3, 15.7
- C=CCCCBr + hydrogen chloride (Cl) -> C=CCCCCl + hydrogen bromide (Br): exchange of bromine for chlorine, 9.4, 8.9, -1.6
- C=CCCCBr + 1,3-butadiene (C=CC=C) -> BrCCCC1CC=CCC1: Diels-Alder reaction with 1,3-butadiene, -162.3, -100.4, 17.6
- C=CCCCBr + hydrogen bromide (Br) -> CC(Br)CCCBr: addition of hydrogen bromide to the C=C bond, -83.6, -36.7, 6.4
- CC#CC(C)Br + hydrogen chloride (Cl) -> CC#CC(C)Cl + hydrogen bromide (Br): exchange of bromine for chlorine, 10.2, 10.2, -1.8
- CC#CC(C)Br + ammonia (N) -> CC#CC(C)N + hydrogen bromide (Br): exchange of bromine for amino, 14.8, 17.3, -3.0
- CC#CC(C)Br -> C=CC#CC + hydrogen bromide (Br): loss of hydrogen bromide, 61.9, 18.2, -3.2
- CC#CC(C)Br + methane (C) -> ethane (CC) + CC#CCBr: exchange of groups with methane, 22.2, 18.2, -3.2
- CC(=O)C(Br)CCl -> CC(=O)C=CCl + hydrogen bromide (Br): loss of hydrogen bromide, 62.6, 18.5, -3.2
- CC(=O)C(Br)CCl + ammonia (N) -> CC(=O)C(N)CCl + hydrogen bromide (Br): exchange of bromine for amino, 8.2, 11.8, -2.1
- CC(=O)C(Br)CCl + chlorine (ClCl) -> CC(=O)C(Br)C(Cl)Cl + hydrogen chloride (Cl): chlorination of a saturated carbon, -101.7, -98.4, 17.2
- CC(=O)C(Br)CCl + hydrogen chloride (Cl) -> CC(=O)C(Cl)CCl + hydrogen bromide (Br): exchange of bromine for chlorine, 11.8, 11.8, -2.1
- CC(=O)C(C)Br + water (O) -> CC(Br)C(C)(O)O: hydration of the carbonyl group, -30.1, 22.8, -4.0
- CC(=O)C(C)Br + methane (C) -> acetone (CC(C)=O) + bromoethane (CCBr): exchange of groups with methane, 10.2, 1.4, -0.2
- CC(=O)C(C)Br + methanol (CO) -> COC(C)(O)C(C)Br: addition of methanol to the carbonyl group, -43.6, 15.2, -2.7
- CC(=O)C(C)Br + chlorine (ClCl) -> CC(Br)C(=O)CCl + hydrogen chloride (Cl): chlorination of a saturated carbon, -103.3, -99.2, 17.4
- CC(=O)CC(Br)CO + chlorine (ClCl) -> CC(=O)C(Cl)C(Br)CO + hydrogen chloride (Cl): chlorination of a saturated carbon, -106.8, -107.3, 18.8
- CC(=O)CC(Br)CO + hydroxylamine (NO) -> CC(CC(Br)CO)=NO + water (O): oxime formation, -42.1, -39.4, 6.9
- CC(=O)CC(Br)CO + ammonia (N) -> CC(=O)CC(N)CO + hydrogen bromide (Br): exchange of bromine for amino, 11.8, 11.2, -2.0
- CC(=O)CC(Br)CO + hydrogen ([H][H]) -> CC(O)CC(Br)CO: hydrogenation of the C=O bond, -54.1, -16.1, 2.8
- CC(=O)CC(C)Br + chlorine (ClCl) -> CC(=O)C(Cl)C(C)Br + hydrogen chloride (Cl): chlorination of a saturated carbon, -112.5, -108.5, 19.0
- CC(=O)CC(C)Br + chlorine (ClCl) -> CC(Br)CC(=O)CCl + hydrogen chloride (Cl): chlorination of a saturated carbon, -103.4, -99.7, 17.5
- CC(=O)CC(C)Br + hydrogen ([H][H]) -> CC(O)CC(C)Br: hydrogenation of the C=O bond, -61.6, -22.7, 4.0
- CC(=O)CC(C)Br + ammonia (N) -> CC(=O)CC(C)N + hydrogen bromide (Br): exchange of bromine for amino, 14.4, 17.7, -3.1